Computed conformers of c1c[nH]c(CCC[C@H]2CNCC[C@H]3CCCC[C@@H]32)c1 (gas phase, atoms numbered as in the SMILES, hydrogens last, machine-learned potential, ±0.1 kcal/mol):

{"conformer": "1", "shape": "N3-C4-C5-C6 -111°; C4-C5-C6-C7 62°; C5-C6-C7-C8 -169°; C6-C7-C8-C9 55°; C12 on C13 equatorial; C8 on C18 equatorial", "relative_energy_kcal_per_mol": 0.00}
{"conformer": "2", "shape": "N3-C4-C5-C6 -65°; C4-C5-C6-C7 176°; C5-C6-C7-C8 58°; C6-C7-C8-C9 55°; C12 on C13 equatorial; C8 on C18 equatorial", "relative_energy_kcal_per_mol": 0.54}
{"conformer": "3", "shape": "N3-C4-C5-C6 -63°; C4-C5-C6-C7 -86°; C5-C6-C7-C8 61°; C6-C7-C8-C9 55°; C12 on C13 equatorial; C8 on C18 equatorial", "relative_energy_kcal_per_mol": 0.65}
{"conformer": "4", "shape": "N3-C4-C5-C6 -65°; C4-C5-C6-C7 -53°; C5-C6-C7-C8 -66°; C6-C7-C8-C9 160°; C12 on C13 equatorial; C8 on C18 equatorial", "relative_energy_kcal_per_mol": 0.93}
{"conformer": "5", "shape": "N3-C4-C5-C6 -69°; C4-C5-C6-C7 -179°; C5-C6-C7-C8 175°; C6-C7-C8-C9 54°; C12 on C13 equatorial; C8 on C18 equatorial", "relative_energy_kcal_per_mol": 1.36}